Computed heats of reaction (isolated molecules, 298.15 K, machine-learned potential, ±0.04 eV)

reaction,ΔH (eV),ΔG (eV)
NCCC(=O)Nc1cccc(C=O)c1 + methylamine (CN) = CN=Cc1cccc(NC(=O)CCN)c1 + water (O),-0.120,-0.079
NCCC(=O)Nc1cccc(C=O)c1 + nitric acid (O[N+](=O)[O-]) = NCCC(=O)Nc1cc(C=O)cc([N+](=O)[O-])c1 + water (O),-1.282,-1.217